## Computed bonds broken and formed (gas phase, 298.15 K, bond dissociation enthalpies in kJ/mol, from a machine-learned potential, ±3 kJ/mol)

CC(=O)c1cc(C(C)=O)cc(C2CC2)c1 + hydrogen fluoride, F -> CC(=O)F + CC(=O)c1cccc(C2CC2)c1: ΔH -1 kJ/mol
  broken: C-C in CC(=O)c1cc(C(C)=O)cc(C2CC2)c1 410, F-H in hydrogen fluoride, F 570
  formed: C-F in CC(=O)F 509, C-H in CC(=O)c1cccc(C2CC2)c1 472

CC(=O)c1cc(CO)cc(C(N)=O)c1 + hydrogen chloride, Cl -> OCCl + CC(=O)c1cccc(C(N)=O)c1: ΔH 28 kJ/mol
  broken: C-C in CC(=O)c1cc(CO)cc(C(N)=O)c1 418, Cl-H in hydrogen chloride, Cl 431
  formed: C-Cl in OCCl 348, C-H in CC(=O)c1cccc(C(N)=O)c1 473